Vibrations (calculated, gas phase, harmonic)

**CN[C@H]1[C@@H](C)COC[C@@H]1C(F)(F)F, C8H14F3NO**

Vibrational wavenumbers, cm⁻¹: 46, 76, 92, 118, 154, 195, 217, 243, 262, 275, 298, 326, 343, 395, 414, 477, 508, 549, 580, 596, 664, 757, 798, 817, 876, 912, 921, 969, 986, 1009, 1034, 1104, 1118, 1128, 1140, 1145, 1157, 1171, 1187, 1211, 1225, 1268, 1304, 1311, 1336, 1349, 1352, 1374, 1397, 1410, 1416, 1432, 1436, 1467, 1488, 1497, 1502, 1507, 1510, 1520, 1536, 2958, 2980, 2995, 3024, 3028, 3074, 3074, 3086, 3098, 3103, 3114, 3124, 3127, 3558
Zero-point energy: 594 kJ/mol
Entropy at 298.15 K (vibrations below 60 cm^-1 counted as 60): 465.1 J/(mol K)
Rotational constants (GHz): 1.011, 0.670, 0.557

**CN[C@@H]1[C@@H](C(F)(F)F)COC[C@H]1C, C8H14F3NO**

Vibrational wavenumbers, cm⁻¹: 47, 70, 106, 135, 164, 189, 199, 214, 269, 297, 307, 338, 361, 388, 418, 458, 486, 520, 565, 596, 632, 706, 766, 854, 877, 917, 934, 964, 995, 1004, 1079, 1084, 1111, 1120, 1148, 1153, 1179, 1186, 1200, 1213, 1229, 1247, 1287, 1312, 1316, 1334, 1358, 1374, 1382, 1407, 1410, 1416, 1435, 1464, 1496, 1502, 1506, 1508, 1510, 1516, 1534, 2971, 2988, 2998, 3018, 3033, 3039, 3077, 3086, 3101, 3108, 3127, 3133, 3141, 3562
Zero-point energy: 593 kJ/mol
Entropy at 298.15 K (vibrations below 60 cm^-1 counted as 60): 464.7 J/(mol K)
Rotational constants (GHz): 1.088, 0.668, 0.488

**CN[C@H]1[C@H](/C=N\O)[C@]23OCC[C@@H]2CS[C@H](O)[C@@H]3N1C=O, C12H19N3O4S**

Vibrational wavenumbers, cm⁻¹: 28, 38, 68, 94, 103, 118, 152, 162, 169, 182, 201, 214, 221, 234, 248, 297, 306, 317, 328, 352, 391, 404, 424, 455, 478, 493, 550, 563, 592, 635, 644, 682, 692, 705, 740, 754, 803, 838, 848, 868, 896, 902, 916, 926, 963, 993, 1002, 1006, 1030, 1048, 1055, 1069, 1090, 1110, 1124, 1139, 1150, 1158, 1175, 1195, 1197, 1223, 1230, 1241, 1253, 1268, 1281, 1291, 1297, 1304, 1324, 1337, 1344, 1358, 1374, 1379, 1381, 1391, 1401, 1404, 1412, 1436, 1462, 1473, 1502, 1504, 1511, 1512, 1534, 1537, 1698, 1723, 2983, 3006, 3031, 3042, 3044, 3052, 3060, 3064, 3075, 3078, 3106, 3116, 3122, 3132, 3133, 3195, 3501, 3528, 3842
Zero-point energy: 850 kJ/mol
Entropy at 298.15 K (vibrations below 60 cm^-1 counted as 60): 576.3 J/(mol K)
Rotational constants (GHz): 0.397, 0.340, 0.259